One bond to hydrogen stretched or pressed, calculated positions (Å) and forces (eV/Å, ±0.009). Atoms in the order of the SMILES, hydrogens last

| molecule | bond | relaxed length (Å) | length (Å) | force on H, away from its neighbour (eV/Å) | energy above the relaxed shape (eV) |
| --- | --- | --- | --- | --- | --- |
| C=C[C@@H](OC)S/C=C/OC(F)(F)F | C2–H16 | 1.082 | 0.995 | 3.945 | 0.159 |

**C=C[C@@H](OC)S/C=C/OC(F)(F)F**

{"atoms": ["C", "C", "C", "O", "C", "S", "C", "C", "O", "C", "F", "F", "F", "H", "H", "H", "H", "H", "H", "H", "H", "H"],
 "positions": [[-2.598, 1.76, -0.299], [-1.714, 0.784, -0.489], [-1.707, -0.475, 0.307], [-1.699, -1.552, -0.585], [-1.981, -2.798, 0.027], [-0.283, -0.519, 1.478], [1.033, -0.457, 0.325], [1.99, 0.454, 0.462], [3.112, 0.383, -0.351], [3.891, 1.482, -0.357], [4.374, 1.764, 0.855], [4.901, 1.259, -1.172], [3.233, 2.564, -0.773], [-3.372, 1.68, 0.453], [-2.566, 2.666, -0.886], [-1.004, 0.86, -1.182], [-2.575, -0.517, 0.974], [-2.957, -2.772, 0.519], [-1.218, -3.058, 0.762], [-1.996, -3.537, -0.767], [1.09, -1.214, -0.445], [1.983, 1.238, 1.205]],
 "forces": [[-0.066, -0.018, 0.065], [-2.677, -0.311, 2.643], [-0.066, 0.023, 0.064], [0.012, 0.006, -0.019], [0.012, 0.008, 0.025], [-0.006, -0.004, -0.01], [0.002, 0.012, 0.019], [0.024, -0.002, -0.019], [-0.038, -0.022, 0.013], [0.016, 0.03, 0.018], [-0.002, -0.01, -0.014], [0.003, -0.002, -0.001], [-0.007, 0.004, -0.004], [-0.002, 0.012, -0.006], [0.005, -0.005, -0.002], [2.809, 0.31, -2.753], [-0.004, -0.014, 0.011], [-0.008, -0.001, 0.0], [-0.006, 0.002, -0.008], [-0.001, -0.013, -0.012], [-0.002, -0.008, -0.01], [0.001, 0.0, 0.0]]}